## Electron affinities of radicals, computed (gas phase, 298.15 K, ±0.5 kcal/mol)

{"radical": "CP(C)C1CC[N]1", "anion": "CP(C)C1CC[N-]1", "electron_affinity_kcal_per_mol": 21.8}
{"radical": "CC(=O)[CH]OCc1ccncc1", "anion": "CC(=O)[CH-]OCc1ccncc1", "electron_affinity_kcal_per_mol": 42.6}
{"radical": "O=C(O)[C]1CN([N+](=O)[O-])CCO1", "anion": "O=C(O)[C-]1CN([N+](=O)[O-])CCO1", "electron_affinity_kcal_per_mol": 48.0}
{"radical": "[CH2]C(=O)COCc1ccncc1", "anion": "[CH2-]C(=O)COCc1ccncc1", "electron_affinity_kcal_per_mol": 52.4}
{"radical": "O=C(O)[C](Br)CO", "anion": "O=C(O)[C-](Br)CO", "electron_affinity_kcal_per_mol": 53.4}
{"radical": "CC(C)C[N]C(=O)c1cccc(C(=O)O)c1", "anion": "CC(C)C[N-]C(=O)c1cccc(C(=O)O)c1", "electron_affinity_kcal_per_mol": 72.6}
{"radical": "CC(C)CNC(=O)c1cccc(C([O])=O)c1", "anion": "CC(C)CNC(=O)c1cccc(C(=O)[O-])c1", "electron_affinity_kcal_per_mol": 89.5}
{"radical": "[O]C(=O)C1CN([N+](=O)[O-])CCO1", "anion": "O=C([O-])C1CN([N+](=O)[O-])CCO1", "electron_affinity_kcal_per_mol": 94.3}
{"radical": "[O]C(=O)C(Br)CO", "anion": "O=C([O-])C(Br)CO", "electron_affinity_kcal_per_mol": 98.9}